**Computed geometry (isolated molecules, Å, at the energy minimum)**

C=C[C@@](CS)(NC(C)=O)O[C@@H]1CCC[C@](Cl)([N+](=O)[O-])C1, C12H19ClN2O4S:

39
C=C[C@@](CS)(NC(C)=O)O[C@@H]1CCC[C@](Cl)([N+](=O)[O-])C1 C12H19ClN2O4S
H 1.041 1.072 -4.039
Cl -3.983 1.684 1.750
C -0.264 -0.928 2.037
C -0.188 0.278 1.113
C 2.499 -1.306 -0.576
H 2.277 2.536 -0.575
H -1.643 -2.062 0.846
H -3.725 -1.203 1.900
C 0.252 -0.500 -2.440
H 1.046 3.748 -1.202
H -1.309 2.096 0.700
O 1.790 -2.288 -0.489
O -0.281 -0.223 -0.219
H 4.394 -1.552 -1.500
C -1.340 1.246 1.377
S 1.348 -0.216 -3.845
H -2.775 -0.378 3.131
H 0.564 -1.598 1.808
C -1.594 -1.650 1.852
O -3.439 -0.819 -0.507
H 2.697 0.647 -1.029
C 0.469 1.740 -1.364
H -0.775 -0.244 -2.691
C 1.312 2.715 -1.031
H -0.157 -0.587 3.071
H -1.265 1.620 2.399
O -2.789 1.184 -1.006
H 4.278 -2.234 0.124
C -2.688 0.557 1.263
H 0.304 -1.566 -2.227
C -2.775 -0.711 2.091
N 2.012 -0.032 -0.750
C 0.654 0.254 -1.167
H -1.669 -2.485 2.548
H 0.757 0.806 1.247
H -0.498 1.987 -1.787
C 4.005 -1.386 -0.496
N -2.994 0.275 -0.220
H 4.450 -0.476 -0.097

Rotational constants (GHz): 0.490, 0.198, 0.176

CO[C@@H]([C@@H](N)Nc1ccc(CCO)cn1)[C@]12CCC[C@H]1CCC2, C18H29N3O2:

52
CO[C@@H]([C@@H](N)Nc1ccc(CCO)cn1)[C@]12CCC[C@H]1CCC2 C18H29N3O2
H -2.143 1.421 -1.915
H 3.034 -0.797 4.733
H -1.290 0.545 -4.224
C 0.299 -2.768 2.977
H -3.741 -1.558 -2.689
C 0.560 -1.735 3.889
H 1.071 -2.978 5.551
C 0.160 -0.465 3.507
H 2.679 1.875 -2.032
H -3.717 -0.929 -1.033
C -3.425 -0.724 -2.067
N -0.439 -0.162 2.347
O -2.024 -0.614 -2.204
H 0.319 0.373 4.178
H -3.397 0.720 0.336
H -0.472 2.975 -4.994
H -1.293 -1.531 -0.427
H -0.521 -3.274 1.057
C 0.899 -0.285 -2.100
H 3.294 -2.033 5.968
H 0.944 -1.264 5.939
H 2.743 -0.264 -0.915
H 0.506 4.140 -2.788
H 1.290 0.089 0.004
H 2.948 -2.547 3.233
H -0.077 2.600 -1.089
C -0.546 2.609 -3.970
H 2.184 2.325 -0.406
N -1.266 -0.838 0.302
C 2.795 -1.825 5.024
C -0.419 1.091 -3.866
H 0.438 0.767 -4.460
N -2.541 1.243 0.473
H -3.925 0.188 -2.404
C -0.135 0.825 -2.373
C 1.285 -1.974 5.182
H -1.508 2.941 -3.571
H -0.538 1.090 0.220
H 0.576 -3.785 3.224
C -1.478 0.586 -1.665
O 3.333 -2.745 4.090
H 1.539 2.968 -3.598
C 0.589 3.092 -3.072
C 0.543 2.144 -1.864
C -1.413 0.540 -0.120
C -0.310 -2.492 1.774
H 0.442 -1.252 -1.892
C -0.661 -1.158 1.485
H 1.516 -0.413 -2.992
C 1.903 1.732 -1.276
C 1.776 0.239 -0.961
H -2.384 1.292 1.472

Rotational constants (GHz): 0.483, 0.138, 0.123

CO[C@@H]([C@H](N)Nc1ccc(CCO)cn1)[C@]12CCC[C@@H]1CCC2, C18H29N3O2:

52
CO[C@@H]([C@H](N)Nc1ccc(CCO)cn1)[C@]12CCC[C@@H]1CCC2 C18H29N3O2
C -1.409 -1.879 3.799
H 2.578 0.397 1.238
H 3.416 2.420 -1.605
C 0.449 3.338 -1.871
H -0.084 3.566 -0.953
C 2.848 2.871 -2.416
H 0.567 -0.999 -2.917
H -2.159 1.137 0.490
H -4.185 -3.795 3.701
C 0.930 1.061 -0.800
C -2.618 -2.577 1.891
N 0.056 -0.173 1.088
C -0.268 1.022 -3.015
H -1.524 -4.839 4.756
H -3.329 -3.212 5.127
H 1.492 2.405 -3.937
H -1.172 0.652 -2.539
H 1.567 0.197 -1.008
O -2.319 -5.621 3.007
N -0.638 -1.053 3.092
H -1.982 -1.665 0.060
H 0.525 0.447 1.735
C 0.658 -0.109 -3.542
H -3.396 -3.163 1.418
C -2.418 -2.677 3.268
H 2.621 0.380 -4.441
N -1.355 1.520 0.009
O 1.592 1.888 0.159
H -3.087 -5.657 4.863
H 1.902 4.842 -2.521
C 0.662 1.839 -2.111
H -0.991 2.265 0.591
C -0.828 -0.989 1.768
C -0.339 0.495 -0.145
C -2.489 -4.978 4.258
C 1.881 1.890 -3.049
H 3.564 3.275 -3.131
C 1.878 3.961 -1.880
H -0.583 1.662 -3.840
H 2.719 -0.101 -2.759
C 2.775 1.324 0.697
H -1.215 -1.896 4.866
C 2.114 0.451 -3.480
H -0.144 3.735 -2.697
H -0.734 -0.271 -0.808
H 2.167 4.276 -0.881
C -1.829 -1.734 1.127
H -1.752 -5.064 2.468
H 3.506 1.113 -0.087
C -3.195 -3.631 4.128
H 0.381 -0.408 -4.551
H 3.191 2.061 1.380

Rotational constants (GHz): 0.641, 0.106, 0.102